Conformers of C=C(C)[C@@H]1CCN=N1 (calculated, gas phase, atoms numbered as in the SMILES, hydrogens last, machine-learned potential, ±0.004 eV):

| conformer | shape | relative energy (eV) |
| --- | --- | --- |
| 1 | C1-C2-C4-C5 -113° | 0.000 |
| 2 | C1-C2-C4-C5 -124° | 0.001 |